Isomers (computed, isolated molecules, 298.15 K)

**C7H7NO3S2 (±2 kJ/mol)**

isomer: ΔH relative to the lowest isomer listed (kJ/mol)
O=C(C[N+](=O)[O-])SCc1cccs1: 0.0
O=[N+]([O-])CC(=S)OCc1cccs1: 55.0

**C8H11F3N2 (±2 kJ/mol)**

CC(C)(C)c1cc(C(F)(F)F)[nH]n1: 0.0
CC(C)(C)c1nc(C(F)F)[nH]c1F: 16.5
N#C[C@](N)(CC1CCC1)C(F)(F)F: 79.5

**C3H3F3OS (±0.8 kJ/mol)**

FC(F)(F)[C@H]1O[C@@H]1S: 0.0
FC(F)(F)[C@H]1O[C@H]1S: 11.2

**C9H11ClS2 (±2 kJ/mol)**

CCSSCc1ccc(Cl)cc1: 0.0
Cc1ccc(CSSCCl)cc1: 5.9
C[C@]1(Cl)CCSc2sccc2C1: 6.8
ClCSSCCc1ccccc1: 17.7